**Calculated tautomeric equilibria (gas phase, 298.15 K, from a machine-learned potential, ±0.6 kcal/mol)**

| tautomer A | tautomer B | ΔH (A to B) (kcal/mol) | ΔG (A to B) (kcal/mol) |
| --- | --- | --- | --- |
| CC(=O)NCCCCCC(C)(C)C | C=C(O)NCCCCCC(C)(C)C | 26.0 | 26.4 |
| CC(=O)NCCCCCC(C)(C)C | CC(O)=NCCCCCC(C)(C)C | 13.9 | 13.3 |
| C=COC(=O)CS(C)(=O)=O | C=COC(O)=CS(C)(=O)=O | 14.3 | 14.7 |